Deprotonation enthalpy by substituent (computed, gas phase, 298.15 K, machine-learned potential, ±0.5 kcal/mol):

substituent: molecule, product, deprotonation enthalpy (kcal/mol)
- silyl: O=C(Cc1cccs1)NC[SiH3], O=C([CH-]c1cccs1)NC[SiH3], 355.6
- H: CNC(=O)Cc1cccs1, CNC(=O)[CH-]c1cccs1, 358.1
- trifluoromethyl: O=C(Cc1cccs1)NCC(F)(F)F, O=C([CH-]c1cccs1)NCC(F)(F)F, 349.9
- fluoromethyl: O=C(Cc1cccs1)NCCF, O=C([CH-]c1cccs1)NCCF, 355.8
- 2-furyl: O=C(Cc1cccs1)NCc1ccco1, O=C([CH-]c1cccs1)NCc1ccco1, 355.0
- acetamido: CC(=O)NCNC(=O)Cc1cccs1, CC(=O)NCNC(=O)[CH-]c1cccs1, 350.3